## Reaction energies, calculated (gas phase, 298.15 K, ±0.6 kcal/mol)

reaction: type | reaction enthalpy (kcal/mol) | Gibbs energy of reaction (kcal/mol)
C#CCC(O)(O)C=CCS = C#CCC(=O)C=CCS + water, O: reverse of the hydration of the carbonyl group | 5.0 | -6.8
C#CCC(O)C=CCS = C#CCC(=O)C=CCS + hydrogen, [H][H]: reverse of the hydrogenation of the C=O bond | 14.8 | 5.7
C#CC(Cl)C=CC(=O)CF + hydrogen chloride, Cl = C#CCC=CC(=O)CF + chlorine, ClCl: reverse of the chlorination of a saturated carbon | 24.4 | 23.9
C#CCCCC(=O)CF = C#CCC=CC(=O)CF + hydrogen, [H][H]: reverse of the hydrogenation of the C=C bond | 29.1 | 20.1
C#CCC=CC(O)(O)CS = C#CCC=CC(=O)CS + water, O: reverse of the hydration of the carbonyl group | 5.6 | -6.6
C#CCC(Br)CC(=O)CS = C#CCC=CC(=O)CS + hydrogen bromide, Br: reverse of the addition of hydrogen bromide to the C=C bond | 16.0 | 4.8
C=CCC(=O)C(Br)C(Br)CF = C=CCC(=O)C=CCF + bromine, BrBr: reverse of the addition of bromine to the C=C bond | 25.3 | 13.2
CCCC(=O)C=CCF = C=CCC(=O)C=CCF + hydrogen, [H][H]: reverse of the hydrogenation of the C=C bond | 31.1 | 22.5
C=CCCC(Cl)C(=O)CF = C=CCC=CC(=O)CF + hydrogen chloride, Cl: reverse of the addition of hydrogen chloride to the C=C bond | 11.3 | 0.1
C=CCC=CC(O)(C#N)CF = C=CCC=CC(=O)CF + hydrogen cyanide, C#N: reverse of the addition of hydrogen cyanide to the carbonyl group | 9.9 | -1.9
C=CCC(Br)CC(=O)CS = C=CCC=CC(=O)CS + hydrogen bromide, Br: reverse of the addition of hydrogen bromide to the C=C bond | 16.1 | 5.4
ethylene, C=C + CCC=CC(=O)CS = C=CCC=CC(=O)CS + methane, C: reverse of the exchange of groups with methane | -4.4 | -3.3